# Bond dissociation enthalpies (calculated, isolated molecules, 298.15 K, ±1.9 kJ/mol)

## NCNC(=S)NOC(F)(F)F

bond	radicals formed	bond dissociation enthalpy (kJ/mol)
N-O	[NH]C(=S)NCN + [O]C(F)(F)F	249
C-O	NCNC(=S)N[O] + F[C](F)F	287
C-N	NCN[C]=S + [NH]OC(F)(F)F	321
C-N	[CH2]N + [NH]C(=S)NOC(F)(F)F	342
C-N	amino radical ([NH2]) + [CH2]NC(=S)NOC(F)(F)F	350
N-H	NCNC(=S)[N]OC(F)(F)F + hydrogen atom ([H])	365
C-H	N[CH]NC(=S)NOC(F)(F)F + hydrogen atom ([H])	389
C-N	[NH]CN + FC(F)(F)ON[C]=S	393
N-H	[NH]CNC(=S)NOC(F)(F)F + hydrogen atom ([H])	427
N-H	NC[N]C(=S)NOC(F)(F)F + hydrogen atom ([H])	431
C-F	NCNC(=S)NO[C](F)F + fluorine atom ([F])	539

## NNC(N)=S

bond	radicals formed	bond dissociation enthalpy (kJ/mol)
N-N	amino radical ([NH2]) + [NH]C(N)=S	263
C-N	[NH]N + N[C]=S	321
N-H	N[N]C(N)=S + hydrogen atom ([H])	324
N-H	[NH]NC(N)=S + hydrogen atom ([H])	340
C-N	NN[C]=S + amino radical ([NH2])	392
N-H	[NH]C(=S)NN + hydrogen atom ([H])	411